Torsional profiles, computed (isolated molecules, the rest relaxed at each angle, atoms numbered as in the SMILES, hydrogens last, machine-learned potential, ±0.1 kcal/mol)

O=C=Cc1ccc(C(F)(F)F)cc1

C6-C7-C8-F9 angle (degrees),energy (kcal/mol)
0,0.0
60,0.0
120,0.0
180,0.0
240,0.0
300,0.0

N[C@@H]1CNC1=O

H7-N1-C2-C3 angle (degrees),energy (kcal/mol)
0,3.1
60,0.0
120,0.9
180,1.9
240,3.6
300,2.0

CC(=O)/C=C/P

C1-C2-C4-C5 angle (degrees),energy (kcal/mol)
0,0.0
60,3.8
120,3.8
180,0.2
240,3.8
300,3.8

C[S@@](=O)C[C@@H]1CO1

S2-C4-C5-C6 angle (degrees),energy (kcal/mol)
0,5.5
60,8.4
120,3.6
180,1.0
240,3.2
300,1.9